## Arch cut from lithium fluoride, Li11F11, computed

Root-mean-square spreads of the atoms along three axes (Å): as cut 6.1 × 2.7 × 0.8, relaxed 2.3 × 2.1 × 1.1

Energy released: 15.5 eV, ±2%

As cut (Å):
Li -5.86 -0.02 -1.99
F -5.88 0.04 -0.02
Li -5.85 -0.03 1.95
F -5.85 0.03 3.90
Li -5.88 0.02 5.93
Li -5.89 1.96 -0.02
F -5.89 1.95 1.93
Li -5.91 1.98 3.93
F -3.93 0.05 5.87
Li -1.94 0.01 5.87
F 0.02 0.02 5.92
Li 1.97 -0.04 5.86
F 3.89 0.00 5.90
Li 5.86 0.01 5.88
F 7.82 0.01 -1.97
Li 7.85 -0.01 -0.04
F 7.82 0.00 1.97
Li 7.86 0.00 3.93
F 7.83 -0.01 5.86
F 7.83 1.97 -0.01
Li 7.86 1.97 1.94
F 7.83 1.95 3.93

Relaxed (Å):
Li 0.32 -1.32 -0.30
F -0.89 -0.23 0.30
Li -1.90 0.34 1.65
F -2.16 0.10 3.40
Li -2.03 -0.69 4.93
Li 0.01 1.40 0.56
F -1.13 1.97 1.79
Li -1.18 1.71 3.54
F -1.12 -0.56 6.32
Li 0.09 0.67 6.28
F -0.08 1.86 4.88
Li 1.71 1.89 4.89
F 1.89 0.83 6.36
Li 3.32 -0.13 6.16
F 1.98 -1.44 -0.35
Li 2.85 -0.11 0.32
F 3.98 0.43 1.61
Li 4.09 0.43 3.40
F 4.35 -0.42 4.88
F 1.74 1.41 0.50
Li 2.86 1.82 1.81
F 2.87 1.87 3.58